# Conformers, calculated (isolated molecules, atoms numbered as in the SMILES, hydrogens last, from a machine-learned potential, ±0.1 kcal/mol)

## CP(C)[C@H]1CC[C@@H](Br)CC1

| conformer | shape | energy above the lowest (kcal/mol) |
| --- | --- | --- |
| 1 | C1-P2-C4-C5 69°; P2 on C4 equatorial; Br8 on C7 axial | 0.00 |
| 2 | C1-P2-C4-C5 179°; P2 on C4 equatorial; Br8 on C7 axial | 0.61 |
| 3 | C1-P2-C4-C5 -31°; P2 on C4 axial; Br8 on C7 equatorial | 3.53 |
| 4 | C1-P2-C4-C5 161° | 5.36 |
| 5 | C1-P2-C4-C5 164° | 5.65 |

## CP(C)[C@H]1CC[C@H](Br)CC1

| conformer | shape | energy above the lowest (kcal/mol) |
| --- | --- | --- |
| 1 | C1-P2-C4-C5 169°; P2 on C4 equatorial; Br8 on C7 equatorial | 0.00 |
| 2 | C1-P2-C4-C5 -80°; P2 on C4 equatorial; Br8 on C7 equatorial | 1.08 |
| 3 | C1-P2-C4-C5 61° | 5.62 |
| 4 | C1-P2-C4-C5 174° | 6.06 |
| 5 | C1-P2-C4-C5 -70° | 7.24 |

## CP(C)[C@H]1CC[C@@H](C(N)=O)CC1

| conformer | shape | energy above the lowest (kcal/mol) |
| --- | --- | --- |
| 1 | C1-P2-C4-C5 170°; C6-C7-C8-N9 -49°; C7-C8-N9-H25 -171°; P2 on C4 equatorial; C8 on C7 axial | 0.00 |
| 2 | C1-P2-C4-C5 68°; C6-C7-C8-N9 64°; C7-C8-N9-H25 -3°; P2 on C4 axial; C8 on C7 equatorial | 0.43 |
| 3 | C1-P2-C4-C5 67°; C6-C7-C8-N9 -125°; C7-C8-N9-H25 -3°; P2 on C4 axial; C8 on C7 equatorial | 0.49 |
| 4 | C1-P2-C4-C5 53°; C6-C7-C8-N9 176°; C7-C8-N9-H25 171°; P2 on C4 equatorial; C8 on C7 axial | 0.52 |
| 5 | C1-P2-C4-C5 180°; C6-C7-C8-N9 -179°; C7-C8-N9-H25 12°; P2 on C4 equatorial; C8 on C7 axial | 0.63 |

## CP(C)[C@H]1CC[C@H](C2CCC2)CC1

| conformer | shape | energy above the lowest (kcal/mol) |
| --- | --- | --- |
| 1 | C1-P2-C4-C5 169°; C6-C7-C8-C9 171°; P2 on C4 equatorial; C8 on C7 equatorial | 0.00 |
| 2 | C1-P2-C4-C5 55°; C6-C7-C8-C9 171°; P2 on C4 equatorial; C8 on C7 equatorial | 1.02 |
| 3 | C1-P2-C4-C5 169°; C6-C7-C8-C9 169°; P2 on C4 equatorial; C8 on C7 equatorial | 1.30 |
| 4 | C1-P2-C4-C5 169°; C6-C7-C8-C9 52°; P2 on C4 equatorial; C8 on C7 equatorial | 1.59 |
| 5 | C1-P2-C4-C5 69°; C6-C7-C8-C9 52°; P2 on C4 equatorial; C8 on C7 equatorial | 2.23 |

## CP(C)[C@H]1CC[C@H](CF)CC1

| conformer | shape | energy above the lowest (kcal/mol) |
| --- | --- | --- |
| 1 | C1-P2-C4-C5 68°; C6-C7-C8-F9 61°; P2 on C4 equatorial; C8 on C7 equatorial | 0.00 |
| 2 | C1-P2-C4-C5 -80°; C6-C7-C8-F9 61°; P2 on C4 equatorial; C8 on C7 equatorial | 1.04 |
| 3 | C1-P2-C4-C5 175°; C6-C7-C8-F9 64° | 5.28 |
| 4 | C1-P2-C4-C5 174°; C6-C7-C8-F9 173° | 6.51 |

## CP(C)[C@H]1CC[C@@H](CN)CC1

| conformer | shape | energy above the lowest (kcal/mol) |
| --- | --- | --- |
| 1 | C1-P2-C4-C5 168°; C6-C7-C8-N9 -63°; C7-C8-N9-H26 72°; P2 on C4 axial; C8 on C7 equatorial | 0.00 |
| 2 | C1-P2-C4-C5 68°; C6-C7-C8-N9 -175°; C7-C8-N9-H26 -73°; P2 on C4 equatorial; C8 on C7 axial | 0.53 |
| 3 | C1-P2-C4-C5 -48°; C6-C7-C8-N9 -175°; C7-C8-N9-H26 -72°; P2 on C4 equatorial; C8 on C7 axial | 1.58 |
| 4 | C1-P2-C4-C5 -47°; C6-C7-C8-N9 -61°; C7-C8-N9-H26 -171°; P2 on C4 equatorial; C8 on C7 axial | 1.58 |
| 5 | C1-P2-C4-C5 69°; C6-C7-C8-N9 -175°; C7-C8-N9-H26 169°; P2 on C4 axial; C8 on C7 equatorial | 2.91 |